## Geometry and vibrations, computed (gas phase, Å, at the energy minimum)

### Brc1cc(C2CC2)[nH]n1, C6H7BrN2

16
Brc1cc(C2CC2)[nH]n1
H -1.2181 0.8246 -1.3774
C -0.4731 1.1872 -0.6932
C -0.9503 -1.7824 0.4128
N 0.9026 2.6387 0.3994
N 1.0634 1.3731 0.8432
H 0.7747 -2.8773 -0.4575
H 0.0775 -1.5873 -1.5428
H 1.7292 1.1993 1.5731
C 0.1847 -1.9781 -0.5425
H -1.8277 -1.2628 0.0584
H 0.9534 -1.2136 1.3896
C -0.0277 2.5110 -0.5295
H -1.1350 -2.5482 1.1499
C 0.2673 0.4703 0.2268
Br -0.6236 4.0045 -1.4746
C 0.3027 -0.9589 0.5645

Harmonic vibrations (cm^-1): 7, 110, 116, 245, 276, 336, 414, 425, 513, 651, 671, 700, 787, 794, 827, 916, 925, 968, 1023, 1060, 1073, 1083, 1123, 1148, 1166, 1208, 1225, 1254, 1392, 1397, 1440, 1476, 1494, 1528, 1611, 3149, 3153, 3170, 3238, 3251, 3275, 3677
Zero-point energy: 3.366 eV
Entropy at 298.15 K (vibrations below 60 cm^-1 counted as 60): 387.0 J/(mol K)
Rotational constants (GHz): 3.528, 0.493, 0.448

### C#Cc1cc(Br)n[nH]1, C5H3BrN2

11
C#Cc1cc(Br)n[nH]1
N 0.7458 -0.3510 -0.9697
C -1.1564 -1.2275 -0.8996
Br -2.5943 -2.2987 -1.4038
C -1.0964 -0.3766 0.2153
H 1.6666 -0.1608 -1.3212
C 0.1662 0.1811 0.1361
N -0.0451 -1.2164 -1.6205
H -1.8484 -0.1949 0.9594
C 0.8346 1.1171 0.9630
C 1.4125 1.9133 1.6609
H 1.9150 2.6144 2.2801

Harmonic vibrations (cm^-1): 108, 120, 249, 264, 336, 434, 517, 531, 618, 622, 671, 688, 690, 814, 968, 1035, 1118, 1191, 1276, 1378, 1420, 1462, 1576, 2180, 3291, 3461, 3673
Zero-point energy: 1.903 eV
Entropy at 298.15 K (vibrations below 60 cm^-1 counted as 60): 360.4 J/(mol K)
Rotational constants (GHz): 6.553, 0.606, 0.555

### C#Cc1cc(C(C)(C)C)[nH]n1, C9H12N2

23
C#Cc1cc(C(C)(C)C)[nH]n1
H -1.9117 1.3925 -1.3259
C 0.0109 -0.4603 2.4289
H -0.0970 -1.8705 -1.7879
N -1.2973 -0.5312 2.1777
C 1.3992 0.4233 -1.5710
N -1.3841 -0.2889 0.8605
H -0.5319 -0.7513 -3.0880
C -0.6324 -0.9507 -2.0205
H -2.2930 -0.2887 0.4362
H 1.3894 -0.9828 5.8127
H -0.4669 2.3494 -0.9931
H -0.7601 1.7166 -2.6198
C -0.8507 1.4987 -1.5551
C 0.9900 -0.8322 4.8411
C 0.7498 -0.1708 1.2577
C 0.5200 -0.6645 3.7429
H 1.9800 -0.4719 -1.3500
H 1.4935 0.6364 -2.6357
H -1.6902 -1.1122 -1.8102
C -0.0709 0.2248 -1.2145
C -0.1894 -0.0654 0.2560
H 1.8150 -0.0585 1.1752
H 1.8277 1.2582 -1.0171

Harmonic vibrations (cm^-1): 26, 101, 116, 180, 214, 232, 278, 295, 306, 334, 337, 409, 449, 472, 539, 550, 555, 618, 653, 669, 709, 720, 820, 847, 948, 958, 966, 1003, 1026, 1050, 1056, 1131, 1195, 1231, 1249, 1260, 1320, 1403, 1404, 1424, 1437, 1450, 1471, 1487, 1489, 1494, 1510, 1513, 1524, 1606, 2180, 3029, 3031, 3036, 3103, 3107, 3114, 3115, 3119, 3120, 3279, 3465, 3676
Zero-point energy: 5.233 eV
Entropy at 298.15 K (vibrations below 60 cm^-1 counted as 60): 428.7 J/(mol K)
Rotational constants (GHz): 2.722, 0.617, 0.565

### C#Cc1cc(C(N)=O)n[nH]1, C6H5N3O

15
C#Cc1cc(C(N)=O)n[nH]1
C -0.0455 -0.4764 -2.7635
H -1.6979 0.8872 -0.6666
H -0.0558 0.7726 4.0372
C 0.0471 -0.2756 -1.3641
H 1.0437 -0.0812 2.9850
N 1.0903 -0.7616 -0.6354
N 1.0009 -0.4728 0.6623
C -0.1335 0.2205 0.7717
H -0.1891 -0.8057 -5.0028
H 1.8723 -1.2882 -0.9807
C -0.1177 -0.6540 -3.9543
C -0.7753 0.3755 -0.4675
C -0.6038 0.7396 2.0804
O -1.6355 1.3786 2.1718
N 0.1997 0.4415 3.1266

Harmonic vibrations (cm^-1): 62, 108, 114, 207, 212, 234, 364, 437, 477, 542, 545, 587, 588, 621, 667, 688, 697, 700, 788, 859, 997, 1036, 1096, 1123, 1214, 1277, 1337, 1423, 1463, 1521, 1586, 1622, 1765, 2180, 3293, 3461, 3608, 3669, 3752
Zero-point energy: 2.909 eV
Entropy at 298.15 K (vibrations below 60 cm^-1 counted as 60): 393.9 J/(mol K)
Rotational constants (GHz): 4.378, 0.742, 0.635

### C#Cc1cc(C2CC2)[nH]n1, C8H8N2

18
C#Cc1cc(C2CC2)[nH]n1
C 0.1456 -2.2165 -1.1988
C 1.0436 -1.0608 -0.8687
C 0.4758 0.1118 -0.1815
H 0.8302 -2.3820 0.9013
C 1.1770 -2.3675 -0.1207
H 1.8244 -0.8430 -1.5850
C -1.7313 2.6857 1.0451
C -2.6376 3.4314 1.3228
H -3.4247 4.0981 1.5724
H 0.3094 -2.7233 -2.1364
N 0.5483 1.9348 1.1575
C -0.7906 0.6505 -0.1568
H -1.6621 0.2974 -0.6767
H 2.1987 0.8055 0.8380
H 2.0451 -2.9741 -0.3256
N 1.2264 0.9136 0.6151
H -0.8861 -2.1412 -0.8912
C -0.6922 1.7797 0.6892

Harmonic vibrations (cm^-1): 26, 98, 119, 186, 207, 351, 429, 463, 509, 552, 567, 618, 668, 670, 706, 710, 799, 818, 838, 908, 941, 1000, 1032, 1060, 1086, 1095, 1132, 1170, 1199, 1206, 1224, 1262, 1386, 1443, 1451, 1473, 1475, 1516, 1624, 2181, 3151, 3156, 3161, 3240, 3253, 3276, 3466, 3675
Zero-point energy: 3.879 eV
Entropy at 298.15 K (vibrations below 60 cm^-1 counted as 60): 389.9 J/(mol K)
Rotational constants (GHz): 4.072, 0.730, 0.647

### C#Cc1cc(C=C)n[nH]1, C7H6N2

15
C#Cc1cc(C=C)n[nH]1
H 2.4746 1.1384 3.0826
N -1.3441 0.7835 0.6987
H 0.1031 1.5482 2.6866
C 0.4053 -0.2776 -0.2761
N -1.7206 0.2091 -0.4477
C 1.9877 0.7550 2.1993
C -1.0617 -1.6874 -3.3570
H -1.2031 -2.1916 -4.2805
H 1.3896 -0.6638 -0.4669
C -0.8919 -1.1179 -2.3070
H 2.5931 0.1871 1.5060
C -0.7062 -0.4428 -1.0751
C -0.0446 0.4947 0.8178
H -2.6708 0.2884 -0.7598
C 0.6896 0.9767 1.9793

Harmonic vibrations (cm^-1): 88, 120, 125, 224, 270, 438, 462, 515, 521, 555, 606, 618, 684, 689, 713, 759, 823, 926, 992, 1019, 1036, 1049, 1171, 1198, 1290, 1313, 1395, 1450, 1465, 1510, 1586, 1691, 2178, 3154, 3184, 3248, 3277, 3462, 3677
Zero-point energy: 3.067 eV
Entropy at 298.15 K (vibrations below 60 cm^-1 counted as 60): 370.9 J/(mol K)
Rotational constants (GHz): 5.035, 0.958, 0.805